## Computed reaction energies (isolated molecules, 298.15 K, ±0.03 eV)

| reaction | type | heat of reaction (eV) |
| --- | --- | --- |
| N#CCNC(=O)CCO + methane, C → 1-propanol, CCCO + N#CCNC=O | exchange of groups with methane | 0.506 |
| N#CCNC(=O)CCO + water, O → N#CCN + O=C(O)CCO | hydrolysis of the C(=O)-N bond | 0.141 |
| N#CCNC(=O)CCO → N#CCNC(=O)CC=O + hydrogen, [H][H] | loss of hydrogen from the alcohol | 0.827 |
| N#CCNC(=O)CCO + chlorine, ClCl → N#CCNC(=O)CC(O)Cl + hydrogen chloride, Cl | chlorination of a saturated carbon | -1.492 |
| N#CCNC(=O)CCl + chlorine, ClCl → N#CC(Cl)NC(=O)CCl + hydrogen chloride, Cl | chlorination of a saturated carbon | -1.069 |
| N#CCNC(=O)CCl + water, O → NC(=O)CNC(=O)CCl | addition of water to the C≡N bond | -1.003 |
| N#CCNC(=O)CCl + methane, C → chloroethane, CCCl + N#CCNC=O | exchange of groups with methane | 0.295 |
| N#CCNC(=O)CCl + water, O → N#CCNC(=O)CO + hydrogen chloride, Cl | exchange of chlorine for hydroxyl | 0.164 |